Conformers, computed (gas phase, atoms numbered as in the SMILES, hydrogens last, ±0.004 eV):

C#Cc1ncccc1N(C)[C@H]1C[C@@H]2CCOC[C@@H]2C1:

| conformer | shape | relative energy (eV) |
| --- | --- | --- |
| 1 | C7-C8-N9-C10 109°; C8-N9-C11-C12 -174°; C12 on C13 equatorial; C19 on C18 axial | 0.000 |
| 2 | C7-C8-N9-C10 -18°; C8-N9-C11-C12 149°; C12 on C13 equatorial; C19 on C18 axial | 0.019 |
| 3 | C7-C8-N9-C10 -19°; C8-N9-C11-C12 162°; C12 on C13 axial; C19 on C18 equatorial | 0.060 |
| 4 | C7-C8-N9-C10 -105°; C8-N9-C11-C12 -166°; C12 on C13 equatorial; C19 on C18 axial | 0.106 |

C#Cc1ncccc1N(C)[C@@H]1C[C@@H]2CCOC[C@@H]2C1:

| conformer | shape | relative energy (eV) |
| --- | --- | --- |
| 1 | C7-C8-N9-C10 107°; C8-N9-C11-C12 -56°; C12 on C13 equatorial; C19 on C18 axial | 0.000 |
| 2 | C7-C8-N9-C10 -107°; C8-N9-C11-C12 173°; C12 on C13 axial; C19 on C18 equatorial | 0.024 |
| 3 | C7-C8-N9-C10 18°; C8-N9-C11-C12 -151°; C12 on C13 axial; C19 on C18 equatorial | 0.052 |
| 4 | C7-C8-N9-C10 -104°; C8-N9-C11-C12 -41°; C12 on C13 axial; C19 on C18 equatorial | 0.097 |
| 5 | C7-C8-N9-C10 -98°; C8-N9-C11-C12 -44°; C12 on C13 equatorial; C19 on C18 axial | 0.097 |

C#Cc1nccn1CO:

| conformer | shape | relative energy (eV) |
| --- | --- | --- |
| 1 | C6-N7-C8-O9 92°; N7-C8-O9-H15 71° | 0.000 |
| 2 | C6-N7-C8-O9 0°; N7-C8-O9-H15 178° | 0.210 |

15
C#Cc1nccn1CO conformer 1, 0.000 eV
C -1.095 -0.214 -2.737
C -0.623 -0.557 -1.680
C -0.059 -0.894 -0.421
N 0.460 -2.056 -0.076
C 0.903 -1.876 1.209
C 0.653 -0.599 1.634
N 0.024 0.027 0.589
C -0.376 1.413 0.502
O 0.598 2.224 -0.093
H -1.513 0.054 -3.675
H 1.375 -2.674 1.753
H 0.854 -0.088 2.557
H -1.318 1.451 -0.044
H -0.519 1.783 1.512
H 0.636 2.007 -1.029

15
C#Cc1nccn1CO conformer 2, 0.210 eV
C -2.762 -1.448 0.092
C -1.564 -1.317 0.162
C -0.163 -1.098 0.229
N 0.767 -1.994 0.502
C 1.946 -1.304 0.447
C 1.730 0.015 0.141
N 0.373 0.139 0.002
C -0.384 1.329 -0.320
O 0.548 2.368 -0.464
H -3.812 -1.593 0.037
H 2.888 -1.790 0.630
H 2.387 0.853 0.009
H -1.089 1.526 0.490
H -0.939 1.152 -1.244
H 0.074 3.162 -0.713

C#Cc1nccnc1NC:

| conformer | shape | relative energy (eV) |
| --- | --- | --- |
| 1 | N7-C8-N9-C10 -9° | 0.000 |
| 2 | N7-C8-N9-C10 149° | 0.213 |

17
C#Cc1nccnc1NC conformer 1, 0.000 eV
C 0.354 3.264 0.459
C 0.307 2.096 0.763
C 0.226 0.689 1.011
N 0.444 0.235 2.237
C 0.359 -1.089 2.414
C 0.066 -1.940 1.364
N -0.152 -1.505 0.118
C -0.082 -0.189 -0.069
N -0.323 0.301 -1.309
C -0.470 -0.574 -2.451
H 0.400 4.301 0.235
H 0.536 -1.465 3.411
H 0.006 -3.009 1.518
H -0.128 1.274 -1.455
H -0.648 0.040 -3.329
H -1.314 -1.245 -2.308
H 0.420 -1.183 -2.610

17
C#Cc1nccnc1NC conformer 2, 0.213 eV
C -2.169 0.277 1.993
C -1.095 0.232 1.445
C 0.199 0.232 0.832
N 1.239 0.376 1.659
C 2.449 0.489 1.118
C 2.622 0.484 -0.259
N 1.609 0.307 -1.098
C 0.388 0.152 -0.572
N -0.615 -0.034 -1.483
C -1.809 -0.826 -1.235
H -3.113 0.315 2.478
H 3.285 0.604 1.793
H 3.601 0.619 -0.700
H -0.226 -0.121 -2.408
H -2.582 -0.243 -0.744
H -2.187 -1.161 -2.197
H -1.595 -1.702 -0.622